A distorted molecule, calculated positions (Å) and forces (kJ/mol/Å, ±0.9). Atoms in the order of the SMILES, hydrogens last

## C/C(=C/F)c1ccncc1

Energy above the relaxed shape: 696.8 kJ/mol

atom,x (Å),y (Å),z (Å),Fx (kJ/mol/Å),Fy (kJ/mol/Å),Fz (kJ/mol/Å)
C1,1.441,1.715,-0.079,1046.6,-80.6,1016.5
C2,1.295,0.328,-0.031,360.9,-555.0,209.9
C3,2.409,-0.602,0.303,-395.0,557.0,-258.4
F4,2.056,-1.894,0.176,204.8,30.9,58.4
C5,-0.061,-0.135,-0.085,681.3,-457.9,-163.8
C6,-0.931,0.651,0.244,-1363.5,511.3,79.2
C7,-2.472,0.321,0.070,333.7,22.5,237.7
N8,-2.853,-0.917,0.015,-128.0,-217.0,-169.1
C9,-1.967,-1.859,-0.351,506.7,396.8,40.9
C10,-0.467,-1.356,-0.415,-623.2,-618.9,-78.1
H11,0.923,2.123,-0.665,-643.3,554.4,-925.0
H12,0.983,2.379,0.902,182.2,-192.7,-173.3
H13,2.771,1.872,-0.241,-404.9,39.9,50.5
H14,3.370,0.069,0.182,-72.3,-290.8,45.5
H15,-0.868,1.613,0.523,77.9,296.5,83.0
H16,-3.326,0.937,0.367,92.2,73.3,-17.8
H17,-2.190,-2.880,-0.619,-27.1,7.4,29.7
H18,0.062,-2.236,-0.549,171.1,-76.9,-65.6